## Calculated reaction thermochemistry (gas phase, 298.15 K, ±3 kJ/mol)

reaction: type; ΔH (kJ/mol); ΔG (kJ/mol)
- C=NC(=O)CC(C)(Br)CBr = C=NC(=O)CC(=C)C + BrBr (bromine): reverse of the addition of bromine to the C=C bond; 122; 70